## Conformers (calculated, isolated molecules, atoms numbered as in the SMILES, hydrogens last, ±0.1 kcal/mol)

### C[C@@]1(F)CO[C@@H](OC(F)(F)F)S1

conformer: shape, energy above the lowest (kcal/mol)
1: O5-C6-O7-C8 -91°; C6-O7-C8-F9 -64°, 0.00
2: O5-C6-O7-C8 77°; C6-O7-C8-F9 -160°, 3.23
3: O5-C6-O7-C8 -101°; C6-O7-C8-F9 176°, 4.62
4: O5-C6-O7-C8 39°; C6-O7-C8-F9 -80°, 6.44

### C[C@@]1(F)CO[C@H](OC(F)(F)F)S1

1: O5-C6-O7-C8 90°; C6-O7-C8-F9 -177°, 0.00
2: O5-C6-O7-C8 -76°; C6-O7-C8-F9 -85°, 2.81
3: O5-C6-O7-C8 -42°; C6-O7-C8-F9 -42°, 2.83
4: O5-C6-O7-C8 -50°; C6-O7-C8-F9 70°, 3.94

### COCN(C)C(=O)COC(C)=O

1: C1-O2-C3-N4 -70°; O2-C3-N4-C5 -61°; C3-N4-C6-O7 -168°; N4-C6-C8-O9 -177°; C6-C8-O9-C10 72°, 0.00
2: C1-O2-C3-N4 70°; O2-C3-N4-C5 67°; C3-N4-C6-O7 178°; N4-C6-C8-O9 172°; C6-C8-O9-C10 -71°, 0.25
3: C1-O2-C3-N4 57°; O2-C3-N4-C5 -102°; C3-N4-C6-O7 -174°; N4-C6-C8-O9 -169°; C6-C8-O9-C10 70°, 1.01
4: C1-O2-C3-N4 -172°; O2-C3-N4-C5 78°; C3-N4-C6-O7 -180°; N4-C6-C8-O9 72°; C6-C8-O9-C10 -120°, 1.49
5: C1-O2-C3-N4 69°; O2-C3-N4-C5 63°; C3-N4-C6-O7 -10°; N4-C6-C8-O9 -64°; C6-C8-O9-C10 171°, 1.92

### CP(C)[C@@H]1CCCS[C@@H]2[C@@H]1CN[C@]1(C(C)(C)C)CCSC[C@@H]21

1: C1-P2-C4-C5 -171°; N12-C13-C14-C15 -39°, 0.00
2: C1-P2-C4-C5 -172°; N12-C13-C14-C15 -68°, 1.72
3: C1-P2-C4-C5 -76°; N12-C13-C14-C15 -155°, 2.95
4: C1-P2-C4-C5 66°; N12-C13-C14-C15 80°, 4.18
5: C1-P2-C4-C5 -138°; N12-C13-C14-C15 -153°, 4.65

### CP(C)[C@@H]1CCCS[C@@H]2[C@H]1CN[C@@]1(C(C)(C)C)CCSC[C@H]21

1: C1-P2-C4-C5 -59°; N12-C13-C14-C15 -38°; S8 on C9 axial; C4 on C10 equatorial; C14 on C13 axial; C18 on C13 equatorial; C21 on C22 equatorial; N12 on C13 equatorial; C14 on C13 axial; C9 on C22 equatorial, 0.00
2: C1-P2-C4-C5 -57°; N12-C13-C14-C15 -159°; S8 on C9 axial; C4 on C10 equatorial; C14 on C13 axial; C18 on C13 equatorial; C21 on C22 equatorial; N12 on C13 equatorial; C14 on C13 axial; C9 on C22 equatorial, 0.62
3: C1-P2-C4-C5 -144°; N12-C13-C14-C15 -39°; S8 on C9 axial; C4 on C10 equatorial; C14 on C13 axial; C18 on C13 equatorial; C21 on C22 equatorial; N12 on C13 equatorial; C14 on C13 axial; C9 on C22 equatorial, 2.13
4: C1-P2-C4-C5 -147°; N12-C13-C14-C15 -160°; S8 on C9 axial; C4 on C10 equatorial; C14 on C13 axial; C18 on C13 equatorial; C21 on C22 equatorial; N12 on C13 equatorial; C14 on C13 axial; C9 on C22 equatorial, 2.90
5: C1-P2-C4-C5 99°; N12-C13-C14-C15 -38°; S8 on C9 axial; C4 on C10 equatorial; C14 on C13 axial; C18 on C13 equatorial; C21 on C22 equatorial; N12 on C13 equatorial; C14 on C13 axial; C9 on C22 equatorial, 3.55

### CP(C)[C@@H]1CCCS[C@@H]2[C@H]1CN[C@]1(C(C)(C)C)CCSC[C@@H]21

1: C1-P2-C4-C5 -54°; N12-C13-C14-C15 80°, 0.00
2: C1-P2-C4-C5 51°; N12-C13-C14-C15 164°; S8 on C9 equatorial; C4 on C10 axial; C14 on C13 axial; C18 on C13 equatorial; C21 on C22 equatorial; N12 on C13 equatorial; C14 on C13 axial; C9 on C22 equatorial, 0.58
3: C1-P2-C4-C5 -148°; N12-C13-C14-C15 -71°, 1.25
4: C1-P2-C4-C5 94°; N12-C13-C14-C15 -69°, 2.71
5: C1-P2-C4-C5 -164°; N12-C13-C14-C15 46°, 2.94